**Conformers, calculated (isolated molecules, atoms numbered as in the SMILES, hydrogens last, machine-learned potential, ±0.004 eV)**

C(/C=C/C1CCC1)=C\c1ccccc1

| conformer | shape | ΔE (eV) |
| --- | --- | --- |
| 1 | C8-C1-C2-C3 -179°; C2-C3-C4-C5 130°; C1-C8-C9-C10 11° | 0.000 |
| 2 | C8-C1-C2-C3 179°; C2-C3-C4-C5 115°; C1-C8-C9-C10 -179° | 0.019 |
| 3 | C8-C1-C2-C3 180°; C2-C3-C4-C5 129°; C1-C8-C9-C10 171° | 0.046 |
| 4 | C8-C1-C2-C3 -178°; C2-C3-C4-C5 -5°; C1-C8-C9-C10 -169° | 0.067 |
| 5 | C8-C1-C2-C3 30°; C2-C3-C4-C5 9°; C1-C8-C9-C10 10° | 0.158 |

C(/C=C\C1CCC1)=C/c1ccccc1

| conformer | shape | ΔE (eV) |
| --- | --- | --- |
| 1 | C8-C1-C2-C3 172°; C2-C3-C4-C5 131°; C1-C8-C9-C10 142° | 0.000 |
| 2 | C8-C1-C2-C3 -171°; C2-C3-C4-C5 142°; C1-C8-C9-C10 36° | 0.048 |
| 3 | C8-C1-C2-C3 54°; C2-C3-C4-C5 135°; C1-C8-C9-C10 40° | 0.061 |

C(=C/C1CCC1)/C=C/c1ccccc1

| conformer | shape | ΔE (eV) |
| --- | --- | --- |
| 1 | C1-C2-C3-C4 131°; C2-C1-C7-C8 179°; C7-C8-C9-C10 -4° | 0.000 |
| 2 | C1-C2-C3-C4 -128°; C2-C1-C7-C8 -179°; C7-C8-C9-C10 11° | 0.001 |
| 3 | C1-C2-C3-C4 87°; C2-C1-C7-C8 -179°; C7-C8-C9-C10 177° | 0.076 |
| 4 | C1-C2-C3-C4 54°; C2-C1-C7-C8 180°; C7-C8-C9-C10 172° | 0.109 |

C(/C=C\C1CCC1)=C/c1ccco1

| conformer | shape | ΔE (eV) |
| --- | --- | --- |
| 1 | C8-C1-C2-C3 179°; C2-C3-C4-C5 127°; C1-C8-C9-C10 179° | 0.000 |
| 2 | C8-C1-C2-C3 -168°; C2-C3-C4-C5 128°; C1-C8-C9-C10 24° | 0.029 |
| 3 | C8-C1-C2-C3 171°; C2-C3-C4-C5 128°; C1-C8-C9-C10 -25° | 0.029 |
| 4 | C8-C1-C2-C3 180°; C2-C3-C4-C5 -54°; C1-C8-C9-C10 177° | 0.124 |